Isomers, calculated (gas phase, 298.15 K, machine-learned potential, ±0.3 kcal/mol)

C12H16NP

{"isomer": "C=C(/C=C/P(C)C)c1ccc(N)cc1", "relative_enthalpy_kcal_per_mol": 0.0}
{"isomer": "C=C(/C=C\\P(C)C)c1ccc(N)cc1", "relative_enthalpy_kcal_per_mol": 3.1}

C14H18O

{"isomer": "Cc1ccc(/C=C/[C@@H](O)C2CCC2)cc1", "relative_enthalpy_kcal_per_mol": 0.0}
{"isomer": "Cc1ccc(/C=C\\[C@@H](O)C2CCC2)cc1", "relative_enthalpy_kcal_per_mol": 2.4}

C14H22O3

{"isomer": "COc1ccc(C[C@@H](O)[C@H](O)C(C)(C)C)cc1", "relative_enthalpy_kcal_per_mol": 0.0}
{"isomer": "COc1ccc(C[C@@H](O)[C@@H](O)C(C)(C)C)cc1", "relative_enthalpy_kcal_per_mol": 1.3}

C18H24ClNO3

{"isomer": "CN(CO)[C@@]12CCC[C@@H]1[C@@](Cl)(C(=O)Oc1ccccc1)CCC2", "relative_enthalpy_kcal_per_mol": 0.0}
{"isomer": "CN(CO)[C@@]12CCC[C@@H]1[C@](Cl)(C(=O)Oc1ccccc1)CCC2", "relative_enthalpy_kcal_per_mol": 3.4}
{"isomer": "CN(CO)[C@@]12CCC[C@H]1[C@@](Cl)(C(=O)Oc1ccccc1)CCC2", "relative_enthalpy_kcal_per_mol": 6.3}
{"isomer": "CN(CO)[C@@]12CCC[C@H]1[C@](Cl)(C(=O)Oc1ccccc1)CCC2", "relative_enthalpy_kcal_per_mol": 10.3}